# Reaction energies (calculated, gas phase, 298.15 K, ±4 kJ/mol)

reaction                                                                                                      type                                heat of reaction (kJ/mol)
CC(C)(CC(N)=O)c1noc(N(O)CN)n1 + chlorine (ClCl) → CC(C)(CC(N)=O)c1noc(N(O)C(N)Cl)n1 + hydrogen chloride (Cl)  chlorination of a saturated carbon  -122
CC(C)(CC(N)=O)c1noc(N(O)CN)n1 + methane (C) → CCC(C)(C)c1noc(N(O)CN)n1 + formamide (NC=O)                     exchange of groups with methane     45
CC(C)(CC(N)=O)c1noc(N(O)CN)n1 + chlorine (ClCl) → CC(CCl)(CC(N)=O)c1noc(N(O)CN)n1 + hydrogen chloride (Cl)    chlorination of a saturated carbon  -116
CC(C)(CC(N)=O)c1noc(N(O)CN)n1 + water (O) → CC(C)(CC(=O)O)c1noc(N(O)CN)n1 + ammonia (N)                       hydrolysis of the C(=O)-N bond      12